Calculated bond lengths and angles of O=[N+]([O-])c1ccc(/C=C\CO)cc1 (isolated molecules, atoms numbered as in the SMILES, hydrogens last)

bond: length (Å)
O1=N2: 1.222
N2-O3: 1.223
N2-C4: 1.468
C4:C5: 1.387
C5:C6: 1.385
C6:C7: 1.401
C7-C8: 1.470
C8=C9: 1.341
C9-C10: 1.500
C10-O11: 1.428
C7:C12: 1.400
C12:C13: 1.388
C13:C4: 1.385

angle: value (degrees)
O1-N2-O3: 124.7
O1-N2-C4: 117.6
O3-N2-C4: 117.6
N2-C4-C5: 118.8
N2-C4-C13: 118.9
C5-C4-C13: 122.2
C4-C5-C6: 118.3
C5-C6-C7: 121.2
C6-C7-C8: 118.5
C6-C7-C12: 118.9
C8-C7-C12: 122.6
C7-C8-C9: 127.3
C8-C9-C10: 126.1
C9-C10-O11: 113.3